## Geometry (computed, isolated molecules, Å, at the energy minimum)

### C=C/C=C/C=C/OC(F)(F)F, C7H7F3O

Rotational constants (GHz): 4.664, 0.305, 0.301

18
C=C/C=C/C=C/OC(F)(F)F C7H7F3O
C 1.3974 1.0793 -0.0579
O 2.0772 2.0662 0.6365
C 0.2991 0.5406 0.4718
H -1.9374 -0.7459 1.2567
H 1.8122 0.7995 -1.0151
C -1.5617 -1.0630 0.2894
F 3.6987 3.4738 0.8116
F 2.8924 3.1079 -1.1528
H -1.9164 -2.4051 -1.3701
C -3.4091 -2.6735 0.0795
H -3.9291 -3.4418 -0.4721
H -0.0813 -0.8158 -1.1766
C -2.3011 -2.0968 -0.4044
C -0.4487 -0.4920 -0.2081
F 4.0896 1.6098 -0.1960
C 3.1746 2.5548 0.0284
H -3.8152 -2.3849 1.0398
H -0.0413 0.8869 1.4393

### C=C/C=C/C=C\OC(F)(F)F, C7H7F3O

Rotational constants (GHz): 3.293, 0.357, 0.341

18
C=C/C=C/C=C\OC(F)(F)F C7H7F3O
H -0.2299 -3.9572 -2.2252
F -1.0085 3.9325 1.5776
H -1.9710 -1.4676 -1.7930
H -0.9065 0.2136 -0.3513
C 1.0544 0.0537 0.5675
H 0.8520 -2.2602 -0.7670
C -0.0387 -0.4262 -0.2476
H 1.9290 -0.5717 0.6819
O -0.0108 2.0836 1.1008
C 1.0757 1.2268 1.2028
H 1.8968 1.5752 1.8087
F 1.1357 3.9709 1.3704
C -0.0180 -1.6195 -0.8717
C -1.0840 -3.2989 -2.3123
C 0.0951 3.2421 1.7775
C -1.1051 -2.1121 -1.6912
H -1.9135 -3.6334 -2.9164
F 0.2475 3.0485 3.0887

### C#CC/C=C\N[C@@H](C=C)C(=O)OC, C10H13NO2

Rotational constants (GHz): 1.363, 0.437, 0.419

26
C#CC/C=C\N[C@@H](C=C)C(=O)OC C10H13NO2
C -4.1352 -0.9518 -0.5191
O -1.8535 -1.0586 0.7797
H -3.8299 -1.9892 -0.6260
H 3.6345 0.8308 2.5043
H 0.3510 -0.1246 0.9260
C 2.6417 0.6401 2.0996
C -0.8151 0.6264 -0.6021
C 0.9046 -0.4961 -2.0501
O -3.0476 -0.0796 -0.8541
H -1.2423 1.6105 -0.8103
H 1.0334 2.3939 -0.4521
C 2.4925 -1.8863 1.2410
H 1.6103 -0.5371 -1.2315
H 1.9402 0.7510 2.9320
H 3.0494 2.4234 0.8209
C 2.3318 1.6419 1.0149
C 2.5835 -0.7517 1.6400
C -1.9458 -0.2623 -0.1160
H -4.9275 -0.7091 -1.2169
N 0.1500 0.7472 0.4569
C 1.1984 1.6326 0.2998
H -4.4549 -0.7765 0.5042
H -0.9992 0.0760 -2.7344
H 2.4211 -2.8888 0.8992
C -0.3031 0.0430 -1.9046
H 1.2116 -0.9052 -3.0015

### C[S@@](=O)COC(=S)CC(F)F, C5H8F2O2S2

Rotational constants (GHz): 1.305, 0.491, 0.402

19
C[S@@](=O)COC(=S)CC(F)F C5H8F2O2S2
H -1.9887 2.6232 0.9280
H 0.0815 -1.1706 2.3138
H -1.5307 1.2931 -0.1690
S -0.5626 1.0960 2.0015
O -0.2764 -0.9593 0.2728
H -2.7674 1.0284 1.1153
F 0.4023 0.9946 -1.9742
H -1.6330 -1.0278 1.7750
S 2.2894 -0.8937 0.9293
H 2.3463 0.5913 -1.8603
C -1.8519 1.5485 0.8395
C -0.6105 -0.6915 1.6247
C 1.0179 -1.0302 -0.0709
C 1.1341 -1.2027 -1.5593
C 1.4261 0.1292 -2.2129
H 1.9576 -1.8744 -1.7851
F 1.5055 -0.0365 -3.5539
O -1.1450 1.1718 3.3611
H 0.2055 -1.5896 -1.9752

### C[C@@H]1[C@@H](O[C@@H]2CCNC2)[C@@H](N(C)C)SC[C@@H]1N, C12H25N3OS

Rotational constants (GHz): 0.555, 0.336, 0.261

42
C[C@@H]1[C@@H](O[C@@H]2CCNC2)[C@@H](N(C)C)SC[C@@H]1N C12H25N3OS
H -1.1268 3.2806 2.6224
C -2.7788 -0.2869 -1.5355
C 2.5180 -0.1051 1.1607
H -2.0949 0.3449 1.1162
C 3.0172 -0.2354 -1.2002
C -1.7185 -1.3711 -1.6574
H 4.3575 1.3304 -1.1031
H 0.7303 3.3309 1.1893
H 4.6648 0.0517 0.8942
C 0.2031 2.6854 0.4868
H 3.9074 1.5858 1.3605
S -2.0513 1.2982 -1.0673
H 1.7642 0.5538 1.5898
N -2.3512 -2.5798 -2.1930
O 0.7429 -0.0934 -0.5538
C -2.0050 -2.3394 0.6988
H -1.4643 -2.5790 1.6152
H -2.4318 -3.2551 0.2980
C -1.6435 2.5623 1.9878
N 3.5226 1.0102 -0.6324
C -1.2727 0.7172 0.5024
C 3.7737 0.6825 0.7686
H -2.6785 -2.4058 -3.1350
H -0.9324 -0.9787 -2.3106
H -2.2359 1.9063 2.6239
N -0.6538 1.7848 1.2557
H -1.6684 -3.3251 -2.2616
H 0.0313 -0.7397 1.2687
H 0.9271 2.1272 -0.0958
H 2.5660 -0.0802 -2.1774
H -2.3212 3.1133 1.3227
H -2.8349 -1.6867 0.9668
H -0.3781 3.3249 -0.1911
H 3.7946 -1.0097 -1.2769
C -1.0592 -1.6970 -0.3129
H -0.2676 -2.4259 -0.5254
C -0.3424 -0.4724 0.2733
H -3.2533 -0.1196 -2.5031
H 1.8814 -1.7634 -0.1468
H 2.7406 -0.8869 1.8847
C 1.9809 -0.6740 -0.1745
H -3.5590 -0.5800 -0.8327

### C[C@@H]1[C@@H](O[C@@H]2CCNC2)[C@H](N(C)C)SC[C@@H]1N, C12H25N3OS

Rotational constants (GHz): 0.598, 0.329, 0.242

42
C[C@@H]1[C@@H](O[C@@H]2CCNC2)[C@H](N(C)C)SC[C@@H]1N C12H25N3OS
C 0.2157 1.4861 -3.8837
C 0.3903 0.0807 -3.2629
H 1.9835 -0.7472 3.1728
C 0.0222 -3.6446 0.0800
H -1.2910 0.7620 2.9004
H 1.4335 -0.1523 -3.0600
N -0.4651 -2.2777 0.0116
H 1.4100 2.4862 -0.2578
H -2.0764 1.2847 -2.5582
S -0.1910 -1.6110 2.6358
N -0.3129 2.3612 -2.8313
C 1.0352 2.4388 0.7609
C 0.7270 0.9770 2.7762
C 0.2779 -1.3797 0.8565
H 1.6637 3.0740 1.3861
H 2.0813 0.6196 1.1710
C 0.1681 0.0920 0.4313
C -1.9076 -2.2329 0.1852
H -2.2632 -1.2049 0.1617
H -2.3749 -2.7737 -0.6372
C -1.1369 1.4612 -2.0268
N -0.6115 1.5052 3.0238
C -0.3583 0.1452 -1.9268
H -2.2387 -2.6862 1.1279
H 1.4335 1.6541 3.2645
H -0.9916 -0.7240 -1.7620
H -0.5168 1.4508 -4.6915
H 1.1379 1.8948 -4.2899
H 0.7748 -0.4322 4.4251
H 1.3326 -1.6514 0.7705
C 0.9571 -0.4197 3.3503
H 0.4599 2.6677 -2.2518
H -0.6921 1.8131 3.9835
C 1.0612 1.0070 1.2796
H -1.3700 1.9011 -1.0590
H 1.0894 -3.6604 -0.1328
H -0.0116 -0.7000 -3.9064
H -0.8707 0.4316 0.5083
H 0.0242 2.8416 0.7948
H -0.4875 -4.2396 -0.6765
H -0.1476 -4.1096 1.0598
O 0.6364 0.2112 -0.9027